## Conformers, calculated (isolated molecules, atoms numbered as in the SMILES, hydrogens last, ±0.004 eV)

### N#Cc1nc(N[C@H](N)C(=O)O)c([N+](=O)[O-])nc1C#N

| conformer | shape | relative energy (eV) |
| --- | --- | --- |
| 1 | N4-C5-N6-C7 6°; C5-N6-C7-N8 -72°; N6-C7-N8-H22 -46°; N6-C7-C9-O10 -21°; C7-C9-O11-H24 -9°; hydrogen bond N6-H···O15 1.96 Å; hydrogen bond O11-H···N8 2.03 Å | 0.000 |
| 2 | N4-C5-N6-C7 -15°; C5-N6-C7-N8 73°; N6-C7-N8-H22 72°; N6-C7-C9-O10 -27°; C7-C9-O11-H24 -8°; hydrogen bond N6-H···O14 1.91 Å; hydrogen bond O11-H···N8 1.99 Å | 0.047 |
| 3 | N4-C5-N6-C7 0°; C5-N6-C7-N8 -71°; N6-C7-N8-H22 76°; N6-C7-C9-O10 -3°; C7-C9-O11-H24 -179°; hydrogen bond N6-H···O15 1.94 Å | 0.068 |
| 4 | N4-C5-N6-C7 -2°; C5-N6-C7-N8 -76°; N6-C7-N8-H22 -52°; N6-C7-C9-O10 -123°; C7-C9-O11-H24 179°; hydrogen bond N6-H···O15 1.92 Å | 0.123 |

### N#Cc1nc(NN)cs1

| conformer | shape | relative energy (eV) |
| --- | --- | --- |
| 1 | N4-C5-N6-N7 163°; C5-N6-N7-H11 -94° | 0.000 |
| 2 | N4-C5-N6-N7 161°; C5-N6-N7-H11 83° | 0.012 |
| 3 | N4-C5-N6-N7 -24°; C5-N6-N7-H11 83° | 0.051 |

13
N#Cc1nc(NN)cs1 conformer 1, 0.000 eV
N 2.959 3.256 1.001
C 2.313 2.344 0.700
C 1.553 1.202 0.306
N 0.304 1.016 0.653
C -0.149 -0.155 0.123
N -1.439 -0.537 0.448
N -1.986 -1.518 -0.404
C 0.752 -0.856 -0.641
S 2.238 -0.021 -0.679
H -2.026 0.259 0.651
H -2.520 -1.094 -1.153
H -2.599 -2.104 0.142
H 0.601 -1.791 -1.148

13
N#Cc1nc(NN)cs1 conformer 2, 0.012 eV
N -1.401 1.999 -3.757
C -0.995 1.406 -2.849
C -0.484 0.635 -1.762
N -0.400 1.087 -0.538
C 0.122 0.121 0.275
N 0.330 0.447 1.598
N 0.473 -0.588 2.537
C 0.423 -1.073 -0.339
S 0.054 -0.975 -2.003
H -0.276 1.181 1.927
H 1.432 -0.906 2.523
H -0.128 -1.371 2.299
H 0.849 -1.963 0.089

13
N#Cc1nc(NN)cs1 conformer 3, 0.051 eV
N -1.449 0.074 -3.873
C -1.111 -0.166 -2.791
C -0.703 -0.508 -1.469
N -0.271 0.373 -0.598
C 0.047 -0.248 0.570
N 0.463 0.522 1.644
N 1.038 1.788 1.388
C -0.137 -1.614 0.581
S -0.745 -2.129 -0.922
H 1.005 0.017 2.324
H 0.279 2.442 1.258
H 1.541 1.758 0.506
H 0.044 -2.309 1.383

### N#Cc1nc(NOCB(O)OC=O)nc([N+](=O)[O-])n1

| conformer | shape | relative energy (eV) |
| --- | --- | --- |
| 1 | N4-C5-N6-O7 -21°; C5-N6-O7-C8 94°; N6-O7-C8-B9 176°; O7-C8-B9-O10 -4°; C8-B9-O10-H23 -180°; hydrogen bond O10-H···O13 1.92 Å | 0.000 |
| 2 | N4-C5-N6-O7 -165°; C5-N6-O7-C8 -94°; N6-O7-C8-B9 175°; O7-C8-B9-O10 -2°; C8-B9-O10-H23 -1°; hydrogen bond O10-H···O7 2.17 Å | 0.007 |
| 3 | N4-C5-N6-O7 -165°; C5-N6-O7-C8 -96°; N6-O7-C8-B9 170°; O7-C8-B9-O10 -8°; C8-B9-O10-H23 -1°; hydrogen bond O10-H···O7 2.25 Å | 0.080 |
| 4 | N4-C5-N6-O7 20°; C5-N6-O7-C8 -98°; N6-O7-C8-B9 173°; O7-C8-B9-O10 -7°; C8-B9-O10-H23 -1°; hydrogen bond O10-H···O7 2.24 Å | 0.116 |